Distorted molecules: computed forces (kcal/mol/Å, ±0.2) and positions (Å); atoms in the order of the SMILES, hydrogens last

# CC(=O)C(=O)Cc1ccco1

Energy above the relaxed shape: 189.9 kcal/mol

atom,Fx (kcal/mol/Å),Fy (kcal/mol/Å),Fz (kcal/mol/Å),x (Å),y (Å),z (Å)
C1,-211.1,445.8,160.7,0.299,1.424,-2.786
C2,94.2,3.7,57.8,-0.383,1.525,-1.282
O3,-51.5,-49.4,-75.7,0.075,2.265,-0.347
C4,-34.9,-16.9,-61.7,-1.234,0.259,-0.958
O5,24.0,31.1,102.4,-1.631,-0.340,-2.010
C6,-154.8,13.5,-156.7,-1.447,-0.078,0.721
C7,113.4,-74.3,38.7,-0.258,-0.509,1.156
C8,-92.6,-328.8,-124.4,0.797,-0.023,1.913
C9,110.8,68.6,106.5,1.515,-1.275,2.000
C10,190.0,-47.4,92.3,0.945,-2.364,1.498
O11,-252.4,100.4,-116.8,0.074,-2.001,0.777
H12,31.7,-32.1,-0.8,0.667,2.484,-2.814
H13,250.3,-373.6,-39.5,0.761,0.740,-2.819
H14,-107.4,-13.4,-93.7,-0.542,1.675,-3.200
H15,-2.0,11.4,21.1,-1.693,0.929,0.976
H16,61.2,26.8,21.8,-2.458,-0.738,0.618
H17,49.4,238.3,70.1,0.955,0.835,2.124
H18,0.8,-18.2,3.8,2.455,-1.193,2.533
H19,-19.1,14.7,-6.0,1.410,-3.370,1.506

# COC(=O)CC(C)(O)O

Energy above the relaxed shape: 4.9 kcal/mol

atom,Fx (kcal/mol/Å),Fy (kcal/mol/Å),Fz (kcal/mol/Å),x (Å),y (Å),z (Å)
C1,-17.1,17.1,-2.1,-1.807,1.878,2.116
O2,15.6,-17.2,27.5,-0.725,1.043,1.803
C3,29.0,-10.9,-25.3,-0.448,0.920,0.537
O4,-13.3,8.9,-13.5,-1.063,1.476,-0.336
C5,-20.3,-3.4,33.7,0.778,0.053,0.243
C6,62.7,-13.7,3.6,0.511,-0.862,-0.931
C7,-30.4,1.9,-16.1,1.766,-1.747,-1.212
O8,-38.6,-31.9,-23.6,-0.551,-1.645,-0.566
O9,-19.9,22.5,-16.5,0.294,-0.170,-2.090
H10,-5.7,-3.9,5.3,-1.611,2.875,1.703
H11,2.8,0.9,-1.5,-1.894,1.897,3.197
H12,0.2,2.8,-0.1,-2.720,1.477,1.680
H13,6.7,6.3,-3.9,1.620,0.695,0.051
H14,0.3,4.9,-10.3,0.986,-0.544,1.147
H15,6.3,10.8,12.9,1.517,-2.386,-2.091
H16,4.2,-3.2,7.4,1.956,-2.390,-0.369
H17,5.1,0.4,-0.4,2.613,-1.121,-1.451
H18,5.9,12.9,28.8,-0.827,-2.113,-1.396
H19,6.5,-5.2,-5.7,-0.359,0.524,-1.864

# O=C(CCO)NCc1ccco1

Energy above the relaxed shape: 9.0 kcal/mol

atom,Fx (kcal/mol/Å),Fy (kcal/mol/Å),Fz (kcal/mol/Å),x (Å),y (Å),z (Å)
O1,-17.4,-33.1,5.2,0.289,-1.733,-0.333
C2,9.1,51.4,42.8,0.925,-0.738,-0.553
C3,-23.8,19.9,-42.7,1.504,-0.408,-1.871
C4,47.8,-14.4,37.1,1.627,-1.644,-2.757
O5,-16.8,-3.7,-12.1,0.429,-2.258,-3.032
N6,-17.0,-58.4,-4.6,1.134,0.219,0.446
C7,7.5,-0.1,-51.0,0.502,0.090,1.788
C8,-34.7,-20.3,-2.6,-0.782,0.785,1.788
C9,0.9,-27.8,3.6,-2.057,0.312,1.689
C10,-48.4,21.4,6.1,-2.909,1.429,1.686
C11,10.2,8.7,-9.5,-2.116,2.514,1.779
O12,18.7,17.1,9.7,-0.816,2.125,1.791
H13,15.1,-13.7,17.2,0.785,0.286,-2.411
H14,6.5,-0.8,0.8,2.436,0.135,-1.782
H15,-0.3,4.4,-14.6,2.133,-1.388,-3.666
H16,-15.8,12.6,-11.9,2.337,-2.353,-2.220
H17,-4.5,-1.9,5.3,0.048,-2.461,-2.176
H18,15.6,32.6,-4.7,1.581,1.040,0.178
H19,20.0,8.9,22.9,1.164,0.525,2.480
H20,-3.9,-0.2,3.8,0.391,-0.974,1.958
H21,8.4,6.0,0.8,-2.388,-0.721,1.638
H22,28.2,-7.4,-3.3,-4.022,1.489,1.697
H23,-5.3,-1.2,1.9,-2.248,3.580,1.764

# C[S@](=O)CC(=O)/C=C\S

Energy above the relaxed shape: 66.3 kcal/mol

atom,Fx (kcal/mol/Å),Fy (kcal/mol/Å),Fz (kcal/mol/Å),x (Å),y (Å),z (Å)
C1,-118.3,-96.5,78.3,-0.989,1.824,-0.965
S2,37.1,50.6,-31.1,-1.284,0.205,-1.879
O3,-37.4,-23.9,33.6,-2.252,-0.606,-1.201
C4,45.4,78.9,12.7,0.337,-0.477,-1.545
C5,99.1,-11.2,111.1,0.820,-0.301,-0.142
O6,-113.5,-62.6,-71.9,1.833,0.461,0.281
C7,-75.6,20.3,-277.7,0.246,-1.365,0.889
C8,85.8,61.3,187.8,0.368,-1.397,2.104
S9,-64.5,-79.8,61.6,1.556,-0.330,3.116
H10,88.3,56.6,-36.3,-0.240,2.353,-1.310
H11,-4.3,10.4,-14.9,-1.952,2.306,-1.047
H12,20.2,4.2,-33.0,-1.026,1.590,0.154
H13,-13.8,-6.3,-7.0,1.073,0.150,-2.090
H14,-3.3,-43.0,-8.5,0.410,-1.451,-1.896
H15,49.8,28.6,43.9,-0.624,-1.979,0.288
H16,-31.7,-41.2,32.4,-0.174,-1.935,2.776
H17,36.8,53.7,-80.9,1.941,0.281,2.139

# C#CCNC(=O)[C@H](N)c1ccc(C#N)cc1

Energy above the relaxed shape: 13.5 kcal/mol

atom,Fx (kcal/mol/Å),Fy (kcal/mol/Å),Fz (kcal/mol/Å),x (Å),y (Å),z (Å)
C1,-0.8,-1.6,0.3,4.270,3.466,-0.262
C2,0.6,1.2,-0.3,3.731,2.411,-0.040
C3,-0.3,0.1,1.0,3.060,1.143,0.249
N4,0.4,-0.4,-0.2,1.649,1.189,-0.067
C5,0.7,-0.3,0.0,1.099,0.362,-0.980
O6,-0.5,0.4,0.2,1.703,-0.507,-1.585
C7,-0.6,0.2,0.2,-0.408,0.554,-1.183
N8,-0.2,-0.6,0.4,-0.824,1.898,-0.795
C9,-0.1,-0.1,-0.1,-1.118,-0.499,-0.361
C10,0.0,-0.3,0.0,-1.684,-0.199,0.877
C11,0.1,2.4,0.8,-2.306,-1.191,1.624
C12,-2.1,-3.6,2.2,-2.357,-2.496,1.136
C13,-92.6,-143.4,107.7,-3.006,-3.521,1.902
N14,94.0,145.6,-109.3,-3.590,-4.427,2.582
C15,1.0,0.1,-1.9,-1.780,-2.807,-0.097
C16,-0.1,-0.6,0.0,-1.167,-1.810,-0.838
H17,0.2,0.5,0.0,4.752,4.388,-0.467
H18,-0.1,0.1,-0.5,3.203,0.888,1.300
H19,0.1,-0.2,-0.4,3.487,0.341,-0.351
H20,0.0,0.2,0.0,1.050,1.893,0.333
H21,0.1,-0.1,0.0,-0.579,0.330,-2.239
H22,0.2,0.2,-0.4,-0.491,2.571,-1.473
H23,0.1,0.2,-0.1,-1.834,1.959,-0.791
H24,-0.1,0.1,0.1,-1.633,0.809,1.261
H25,0.0,-0.2,0.0,-2.750,-0.960,2.581
H26,0.0,-0.2,0.0,-1.819,-3.821,-0.466
H27,-0.1,0.0,0.2,-0.707,-2.045,-1.788

# C=C(C)CSC(=O)CCC

Energy above the relaxed shape: 26.1 kcal/mol

atom,Fx (kcal/mol/Å),Fy (kcal/mol/Å),Fz (kcal/mol/Å),x (Å),y (Å),z (Å)
C1,33.9,0.2,-80.1,-0.179,3.115,2.309
C2,30.9,-6.8,2.7,-0.381,2.246,1.289
C3,-112.6,-30.8,37.1,0.555,2.265,0.011
C4,-11.7,71.9,24.0,-1.409,1.103,1.411
S5,11.8,-35.3,-7.7,-0.765,-0.496,1.510
C6,-22.4,70.6,9.2,-0.932,-1.070,-0.212
O7,21.2,-46.5,35.2,-1.375,-0.317,-1.090
C8,9.6,5.1,-22.4,-0.467,-2.469,-0.332
C9,54.3,-7.2,-72.4,0.293,-2.564,-1.607
C10,-3.5,18.6,25.9,1.653,-1.793,-1.603
H11,0.9,-9.2,-4.5,0.524,3.945,2.229
H12,-46.1,-5.7,62.1,-0.777,3.178,3.116
H13,18.7,-7.8,-2.9,-0.156,2.455,-0.809
H14,11.3,-26.1,-13.3,1.046,1.334,-0.013
H15,55.1,63.0,3.8,1.208,3.012,0.153
H16,-12.9,-2.7,-25.3,-2.048,1.140,0.565
H17,19.3,-16.4,-11.5,-2.092,1.374,2.265
H18,-18.9,-18.7,8.8,-1.351,-3.042,-0.467
H19,-9.5,4.0,0.7,0.148,-2.807,0.507
H20,0.6,-2.7,30.2,-0.253,-2.224,-2.533
H21,-12.0,2.4,13.6,0.599,-3.589,-1.888
H22,-12.4,8.3,-10.7,2.302,-2.162,-0.770
H23,5.4,-24.7,-1.7,1.479,-0.689,-1.452
H24,-11.0,-3.7,-0.9,2.259,-1.897,-2.507

# CO/C(CO)=N/CSC

Energy above the relaxed shape: 7.4 kcal/mol

atom,Fx (kcal/mol/Å),Fy (kcal/mol/Å),Fz (kcal/mol/Å),x (Å),y (Å),z (Å)
C1,-36.8,-47.4,10.4,-2.071,1.546,0.935
O2,24.3,1.0,-12.2,-1.834,1.143,-0.393
C3,-4.8,-9.9,16.7,-0.554,0.764,-0.628
C4,10.4,-7.7,-24.8,-0.389,0.302,-2.031
O5,-17.2,24.6,-9.6,-0.645,-1.099,-2.188
N6,-2.8,4.1,-12.1,0.299,0.716,0.325
C7,2.9,-0.4,37.1,1.648,0.271,0.015
S8,2.6,-2.2,-12.3,1.841,-1.527,-0.075
C9,-66.5,29.8,-43.6,1.204,-2.002,1.528
H10,0.0,2.1,2.8,-3.119,1.827,0.947
H11,25.4,29.2,10.5,-1.461,2.337,1.227
H12,-1.0,17.2,-6.5,-1.919,0.669,1.606
H13,-12.1,-1.6,5.7,0.625,0.549,-2.412
H14,1.8,-3.6,-0.5,-1.120,0.828,-2.644
H15,16.9,-9.5,13.6,-0.023,-1.567,-1.650
H16,2.6,5.1,-14.5,2.069,0.654,-0.893
H17,-8.9,-2.2,-11.7,2.299,0.604,0.850
H18,23.9,-11.5,-2.0,0.139,-1.648,1.623
H19,1.0,-43.7,3.2,1.251,-3.037,1.578
H20,38.3,26.5,49.8,1.753,-1.567,2.263

# C=C(C)/C=C/C=C\CCO

Energy above the relaxed shape: 8.4 kcal/mol

atom,Fx (kcal/mol/Å),Fy (kcal/mol/Å),Fz (kcal/mol/Å),x (Å),y (Å),z (Å)
C1,-11.2,29.4,-39.9,2.905,2.575,-0.815
C2,-12.5,4.2,3.4,2.129,1.650,-0.257
C3,-15.4,-53.2,-10.2,2.624,0.846,0.880
C4,-6.3,0.8,2.6,0.759,1.475,-0.730
C5,33.7,-24.1,28.1,-0.142,0.620,-0.205
C6,-10.2,26.0,-26.2,-1.473,0.450,-0.706
C7,1.0,-10.2,3.9,-2.434,-0.351,-0.231
C8,58.3,-5.3,7.2,-2.264,-1.312,0.896
C9,-38.6,5.1,11.7,-1.900,-2.743,0.382
O10,7.3,14.3,-30.0,-0.666,-2.751,-0.253
H11,3.0,0.2,2.2,3.918,2.761,-0.505
H12,14.9,-17.2,24.7,2.496,3.194,-1.669
H13,21.3,10.4,6.7,3.644,1.034,1.091
H14,-1.6,3.8,2.6,2.022,0.944,1.777
H15,-1.7,24.0,8.2,2.585,-0.252,0.599
H16,3.4,2.8,-4.2,0.423,2.114,-1.535
H17,-15.8,15.2,-18.9,0.239,-0.045,0.617
H18,1.4,-13.3,14.7,-1.710,1.113,-1.569
H19,-0.7,2.3,-2.2,-3.395,-0.375,-0.727
H20,-29.7,-11.3,-24.2,-1.427,-0.975,1.612
H21,-29.3,-1.6,20.4,-3.158,-1.383,1.440
H22,23.4,5.2,11.5,-2.760,-3.087,-0.279
H23,1.7,10.8,-12.4,-1.850,-3.447,1.239
H24,3.8,-18.3,20.4,-0.721,-2.090,-0.985